**Vibrations (computed, isolated molecules, harmonic)**

OC[C@H]1O[C@H]1[SiH3], C3H8O2Si:

Vibrational wavenumbers, cm⁻¹: 110, 144, 244, 274, 281, 395, 489, 589, 620, 697, 742, 805, 888, 925, 942, 968, 993, 1009, 1061, 1134, 1142, 1225, 1276, 1338, 1376, 1433, 1456, 1512, 2231, 2270, 2281, 3027, 3102, 3108, 3133, 3788
Zero-point energy: 67.2 kcal/mol
Entropy at 298.15 K (vibrations below 60 cm^-1 counted as 60): 344.3 J/(mol K)
Rotational constants (GHz): 4.083, 2.549, 1.888

O=CCOC(=O)O, C3H4O4:

Vibrational wavenumbers, cm⁻¹: 90, 99, 158, 287, 330, 515, 552, 642, 733, 786, 820, 875, 952, 1111, 1165, 1233, 1306, 1391, 1404, 1434, 1472, 1802, 1830, 2941, 3065, 3125, 3821
Zero-point energy: 48.5 kcal/mol
Entropy at 298.15 K (vibrations below 60 cm^-1 counted as 60): 344.4 J/(mol K)
Rotational constants (GHz): 5.177, 1.967, 1.864

CS(=O)(=O)CSCC=O, C4H8O3S2:

Vibrational wavenumbers, cm⁻¹: 39, 61, 129, 154, 177, 198, 216, 249, 294, 326, 369, 452, 514, 624, 678, 684, 759, 762, 803, 868, 947, 971, 981, 1016, 1131, 1178, 1219, 1237, 1304, 1349, 1370, 1410, 1424, 1427, 1459, 1468, 1785, 2938, 3050, 3064, 3076, 3102, 3146, 3170, 3181
Zero-point energy: 78.3 kcal/mol
Entropy at 298.15 K (vibrations below 60 cm^-1 counted as 60): 426.1 J/(mol K)
Rotational constants (GHz): 2.122, 0.785, 0.713